Computed positions (Å), relaxed molecules. Atoms in the order of the SMILES, hydrogens last

atom x y z
C1 -1.739 -0.628 -1.170
O2 -0.400 -0.223 -0.980
C3 -0.267 1.180 -1.026
C4 1.182 1.532 -0.781
S5 1.776 1.288 0.908
C6 1.654 -0.514 1.080
B7 0.193 -1.017 1.408
O8 -0.735 -0.205 1.993
O9 -0.103 -2.338 1.236
H10 -1.753 -1.713 -1.135
H11 -2.381 -0.228 -0.380
H12 -2.112 -0.289 -2.141
H13 -0.574 1.546 -2.015
H14 -0.913 1.649 -0.275
H15 1.816 0.967 -1.464
H16 1.335 2.593 -0.978
H17 2.322 -0.761 1.909
H18 2.066 -0.992 0.191
H19 -0.390 0.693 2.057
H20 -0.981 -2.542 1.562

Bonds of each atom but hydrogen, with their lengths:
C1: O2 1.412, H10 1.086, H11 1.094, H12 1.094
O2: C1 1.412, C3 1.410
C3: O2 1.410, C4 1.511, H13 1.098, H14 1.096
C4: C3 1.511, S5 1.807, H15 1.090, H16 1.090
S5: C4 1.807, C6 1.814
C6: S5 1.814, B7 1.580, H17 1.093, H18 1.090
B7: C6 1.580, O8 1.365, O9 1.365
O8: B7 1.365, H19 0.964
O9: B7 1.365, H20 0.959

SMILES: COCCSCB(O)O


atom x y z
C1 -0.731 0.514 -2.701
S2 -1.659 1.200 -1.364
O3 -2.906 0.494 -1.278
O4 -1.644 2.625 -1.504
C5 -0.700 0.799 0.078
C6 -0.734 -0.678 0.435
C7 0.092 -0.973 1.679
C8 1.560 -0.762 1.432
O9 2.113 -0.726 0.359
O10 2.227 -0.626 2.588
O11 3.637 -0.477 2.347
H12 -1.283 0.776 -3.600
H13 0.257 0.964 -2.719
H14 -0.676 -0.565 -2.596
H15 0.309 1.165 -0.105
H16 -1.154 1.413 0.860
H17 -0.347 -1.275 -0.390
H18 -1.766 -0.981 0.604
H19 -0.030 -2.016 1.978
H20 -0.214 -0.364 2.529
H21 3.649 -0.508 1.367

Bonds of each atom but hydrogen, with their lengths:
C1: S2 1.766, H12 1.087, H13 1.086, H14 1.085
S2: C1 1.766, O3 1.436, O4 1.432, C5 1.778
O3: S2 1.436
O4: S2 1.432
C5: S2 1.778, C6 1.520, H15 1.089, H16 1.093
C6: C5 1.520, C7 1.522, H17 1.089, H18 1.089
C7: C6 1.522, C8 1.504, H19 1.092, H20 1.090
C8: C7 1.504, O9 1.208, O10 1.342
O9: C8 1.208
O10: C8 1.342, O11 1.438
O11: O10 1.438, H21 0.981

Double bonds: S2=O3, S2=O4, C8=O9

SMILES: CS(=O)(=O)CCCC(=O)OO


atom x y z
C1 -1.722 0.185 -2.127
C2 -0.877 -1.044 -2.008
C3 0.039 -1.316 -1.069
C4 0.400 -0.489 0.094
C5 1.736 -0.435 0.505
C6 2.114 0.329 1.599
C7 1.167 1.052 2.317
C8 -0.161 0.980 1.920
Cl9 -1.363 1.849 2.815
C10 -0.555 0.220 0.827
H11 -2.742 -0.002 -1.787
H12 -1.321 1.015 -1.550
H13 -1.787 0.490 -3.170
H14 -1.007 -1.784 -2.789
H15 0.611 -2.231 -1.175
H16 2.480 -0.995 -0.045
H17 3.151 0.365 1.901
H18 1.444 1.648 3.173
H19 -1.601 0.162 0.572

Bonds of each atom but hydrogen, with their lengths:
C1: C2 1.496, H11 1.091, H12 1.087, H13 1.089
C2: C1 1.496, C3 1.340, H14 1.084
C3: C2 1.340, C4 1.472, H15 1.084
C4: C3 1.472, C5 1.399, C10 1.397
C5: C4 1.399, C6 1.387, H16 1.081
C6: C5 1.387, C7 1.391, H17 1.081
C7: C6 1.391, C8 1.388, H18 1.079
C8: C7 1.388, Cl9 1.732, C10 1.388
Cl9: C8 1.732
C10: C4 1.397, C8 1.388, H19 1.078

Double bond: C2=C3
Aromatic bonds: C4:C5, C4:C10, C5:C6, C6:C7, C7:C8, C8:C10

SMILES: C/C=C\c1cccc(Cl)c1